# Computed geometry and vibrations of CC(=O)N[C@](C)(c1nnon1)c1nnsn1, C6H7N7O2S (isolated molecules, Å, at the energy minimum)

23
CC(=O)N[C@](C)(c1nnon1)c1nnsn1 C6H7N7O2S
C 2.63 1.88 0.47
C 1.62 1.07 -0.29
O 1.46 1.18 -1.49
N 0.87 0.21 0.46
C -0.22 -0.55 -0.12
C 0.28 -1.66 -1.04
C -1.15 0.38 -0.86
N -1.58 1.58 -0.33
N -2.36 2.10 -1.16
O -2.46 1.24 -2.25
N -1.68 0.15 -2.02
C -1.00 -1.16 1.02
N -2.13 -1.89 0.76
N -2.65 -2.36 1.84
S -1.75 -1.87 3.14
N -0.65 -1.04 2.28
H 3.59 1.80 -0.04
H 2.33 2.92 0.45
H 2.74 1.56 1.51
H 0.93 0.24 1.46
H 0.92 -2.33 -0.47
H -0.57 -2.22 -1.45
H 0.84 -1.22 -1.86

Harmonic vibrations (cm^-1): 26, 36, 52, 68, 75, 84, 106, 188, 207, 234, 264, 305, 329, 339, 362, 374, 454, 525, 542, 564, 624, 643, 661, 694, 704, 723, 773, 809, 847, 885, 948, 957, 989, 1010, 1032, 1049, 1061, 1065, 1143, 1161, 1206, 1246, 1291, 1312, 1348, 1407, 1409, 1460, 1479, 1483, 1489, 1501, 1508, 1547, 1593, 1753, 3060, 3061, 3144, 3150, 3155, 3169, 3629
Zero-point energy: 408.6 kJ/mol
Entropy at 298.15 K (vibrations below 60 cm^-1 counted as 60): 518.3 J/(mol K)
Rotational constants (GHz): 0.694, 0.402, 0.310